Calculated geometry (gas phase, Å, at the energy minimum)

**CC(C)(C)CNC(=O)c1cccc(C(N)=O)c1, C13H18N2O2**

35
CC(C)(C)CNC(=O)c1cccc(C(N)=O)c1
H 3.165 1.080 -2.376
C 2.469 1.353 -1.582
H 2.033 -1.155 -0.547
H 4.303 2.444 0.145
N -5.103 -0.694 -1.905
H 4.680 0.969 1.044
C 2.943 0.793 -0.244
H 1.986 2.321 0.940
C -3.956 -0.065 -1.516
C 0.128 -0.290 1.374
H 5.044 1.071 -0.680
H 1.490 0.956 -1.852
C 1.991 1.230 0.877
H -3.779 -2.472 2.501
C -3.303 -0.585 -0.274
H 2.338 0.833 1.830
H -5.465 -0.424 -2.803
C -3.272 -1.845 1.782
C -1.981 -0.208 -0.052
H 0.008 1.310 0.121
H -4.992 -1.664 0.520
C -1.300 -0.647 1.078
O -3.500 0.882 -2.129
H 2.405 2.443 -1.552
N 0.626 0.778 0.704
H 3.707 -1.040 -1.092
H -1.398 -1.826 2.851
H -1.518 0.416 -0.804
C 3.009 -0.729 -0.314
C 4.323 1.354 0.088
H -5.299 -1.624 -1.589
H 3.337 -1.151 0.636
C -1.950 -1.481 1.989
O 0.783 -0.935 2.178
C -3.952 -1.398 0.653

Rotational constants (GHz): 0.833, 0.232, 0.192

**NC[C@H](CC(F)F)[N+](=O)[O-], C4H8F2N2O2**

18
NC[C@H](CC(F)F)[N+](=O)[O-]
C 0.091 0.297 0.038
H 0.856 2.146 -2.583
C 0.248 -1.153 0.472
H -0.685 2.018 -2.075
O -2.103 0.542 -0.755
H -0.761 -1.013 2.421
F 1.194 -0.700 2.566
H -0.505 -1.775 -0.014
H 0.022 -0.223 -2.037
C 0.515 0.517 -1.400
C 0.165 -1.355 1.964
N -1.361 0.666 0.209
N 0.279 1.897 -1.793
F 0.317 -2.677 2.237
H 1.587 0.322 -1.432
H 0.622 0.974 0.702
O -1.711 1.024 1.322
H 1.230 -1.507 0.157

Rotational constants (GHz): 2.132, 0.781, 0.692

**CS(=O)(=O)[C@H](O)[C@@H](O)CC(F)(F)F, C5H9F3O4S**

22
CS(=O)(=O)[C@H](O)[C@@H](O)CC(F)(F)F
H 0.624 0.576 3.305
F 2.295 -0.343 -2.377
H -0.334 -0.768 3.990
S -0.130 -0.964 1.703
H -0.459 1.383 -2.047
C 0.086 0.444 -2.131
C -0.268 -0.033 3.191
H 0.803 0.837 0.505
O -1.550 -0.893 -1.131
O -1.338 -1.739 1.542
H 0.479 -1.302 -0.927
H -1.959 0.741 0.136
C -0.213 -0.457 -0.942
F 2.040 1.525 -1.337
C -0.132 0.291 0.397
C 1.544 0.762 -2.324
H -1.745 -1.535 -0.434
F 1.734 1.430 -3.465
O 1.141 -1.626 1.670
H -1.166 0.574 3.144
H -0.251 -0.069 -3.029
O -1.202 1.167 0.562

Rotational constants (GHz): 1.310, 0.401, 0.381

**O=C(F)CCC(=O)C1CC1, C7H9FO2**

19
O=C(F)CCC(=O)C1CC1
H -2.555 -0.121 0.761
C -1.211 0.155 -0.961
H -2.743 -0.788 -2.259
C 1.267 0.362 -0.401
C 2.307 -0.041 0.623
H -1.007 0.925 -1.690
F 2.801 -0.002 2.915
O 1.172 1.325 2.265
H 1.589 0.079 -1.406
H 1.120 1.442 -0.411
H 3.298 0.325 0.353
C -2.278 -0.867 -1.289
H 2.373 -1.123 0.717
H -2.086 -1.866 -0.926
C -2.562 0.179 -0.275
O -0.180 -1.185 0.688
C -0.067 -0.307 -0.143
C 1.985 0.517 1.975
H -3.223 0.990 -0.537

Rotational constants (GHz): 3.298, 0.663, 0.638

**C=C[C@H](O/C=C/CF)C(C)=O, C8H11FO2**

22
C=C[C@H](O/C=C/CF)C(C)=O
C -1.002 -1.206 -0.092
C 1.354 1.074 2.943
H 0.216 0.849 -3.069
C -0.827 0.571 -3.103
C -1.493 0.258 -1.995
F 2.630 1.503 2.616
H -2.539 -0.019 -2.030
C -0.890 0.230 -0.622
H 1.025 -1.836 0.071
H -0.448 0.409 1.893
C 0.558 0.765 1.717
H 0.884 1.865 3.529
H 2.074 1.266 0.337
H -1.324 0.565 -4.061
C 0.114 -2.148 -0.438
H -1.470 0.870 0.049
C 1.065 0.917 0.493
O -1.989 -1.534 0.526
H 0.311 -2.109 -1.509
O 0.449 0.670 -0.693
H -0.156 -3.154 -0.135
H 1.459 0.191 3.574

Rotational constants (GHz): 1.736, 0.614, 0.521

**C=C[C@H](O/C=C\CF)C(C)=O, C8H11FO2**

22
C=C[C@H](O/C=C\CF)C(C)=O
H 0.619 1.050 -1.603
C -2.165 1.171 -0.387
C 1.797 0.734 0.149
C 1.520 0.510 -1.309
C 1.417 -1.245 1.552
H -2.735 2.088 -0.378
C 0.840 0.078 1.155
H -1.862 -0.734 -1.304
H -0.937 1.815 1.217
C -1.185 1.035 0.505
H -0.167 -2.473 0.914
H 2.400 -1.186 2.002
C 0.813 -2.415 1.364
H 1.334 -0.548 -1.495
H 2.366 0.860 -1.890
H 0.794 0.739 2.026
H -3.553 -0.183 -1.301
F -2.361 0.655 -2.676
C -2.514 0.132 -1.390
O -0.454 -0.110 0.611
H 1.289 -3.334 1.671
O 2.743 1.360 0.566

Rotational constants (GHz): 1.550, 0.648, 0.561